Isomers (computed, gas phase, 298.15 K)

C7H11NO2S (±0.9 kJ/mol)

isomer: relative enthalpy (kJ/mol)
C=C(C)C[C@](O)(C#N)[S@](C)=O: 8.3
C=C(C)C[C@](O)(C#N)[S@@](C)=O: 0.0

C13H15N (±1 kJ/mol)

C#Cc1cccc(/C=C\CN(C)C)c1: 8.0
C#Cc1cccc(/C=C/CN(C)C)c1: 0.0

C6H9F3O2 (±0.9 kJ/mol)

CO[C@H]1CO[C@H](C(F)(F)F)C1: 0.0
CO[C@H]1CO[C@@H](C(F)(F)F)C1: 4.9

C9H19NO2 (±0.9 kJ/mol)

CC(C)(C)[C@H]1[C@H](NO)CC[C@H]1O: 4.8
CC(C)(C)[C@H]1[C@@H](O)CC[C@H]1NO: 10.1
CC(C)(C)[C@H]1[C@H](O)CC[C@@H]1NO: 0.0
CC(C)(C)[C@@H]1[C@H](NO)CC[C@H]1O: 15.6

C9H11NO2S (±2 kJ/mol)

CSN(Cc1ccccc1)C(=O)O: 1.1
CS[C@H](Nc1ccccc1)C(=O)O: 0.0
CS(=O)(=O)[C@H]1C[C@@H]1c1ccncc1: 154.3
CC(=O)Cc1ncccc1[S@](C)=O: 116.5

C9H11NO2 (±0.9 kJ/mol)

COc1ccc(/C(C)=N\O)cc1: 9.4
COc1ccc(/C(C)=N/O)cc1: 0.0